Computed positions (Å), relaxed molecules. Atoms in no particular order

{"atoms": ["O", "C", "H", "N", "H", "H", "N", "C", "H", "H", "C", "H", "H", "H", "C", "H", "H", "H", "C", "H", "C", "C", "H", "C", "H"],
 "positions": [[0.392, 0.953, -2.466], [-1.184, 0.173, 0.846], [-3.225, 0.232, 1.446], [1.808, 1.365, -0.737], [-0.024, -0.774, 2.32], [-1.282, 0.446, -0.199], [0.978, -0.917, 0.497], [-2.266, 0.644, 1.768], [-1.448, 2.605, 2.189], [0.654, -2.862, -2.796], [0.964, 0.589, -1.459], [-2.54, 2.568, 0.809], [1.856, 2.341, -0.965], [2.055, 1.055, 0.186], [-0.119, -0.515, 1.272], [2.467, -3.198, -2.937], [-0.143, -1.201, -1.283], [-2.082, 0.257, 2.773], [-2.37, 2.167, 1.809], [2.93, -1.451, -1.296], [1.912, -1.682, -1.59], [1.664, -2.634, -2.485], [-3.192, 2.491, 2.446], [0.839, -0.853, -0.948], [1.361, -1.798, 0.802]]}

Bonds of each atom but hydrogen, with their lengths:
O1: C11 1.214
C2: H6 1.085, C8 1.498, C15 1.338
N4: C11 1.355, H13 1.003, H14 1.005
N7: C15 1.402, C24 1.453, H25 1.008
C8: C2 1.498, H3 1.092, H18 1.093, C19 1.527
C11: O1 1.214, N4 1.355, C24 1.535
C15: C2 1.338, H5 1.084, N7 1.402
C19: C8 1.527, H9 1.089, H12 1.091, H23 1.089
C21: H20 1.084, C22 1.330, C24 1.500
C22: H10 1.081, H16 1.080, C21 1.330
C24: N7 1.453, C11 1.535, H17 1.094, C21 1.500

Double bonds: O1=C11, C2=C15, C21=C22

SMILES: C=C[C@@H](N/C=C/CC)C(N)=O

Atoms in the order of the SMILES: C22, C21, C24, N7, C15, C2, C8, C19, C11, N4, O1


{"atoms": ["H", "H", "H", "C", "N", "C", "H", "H", "C", "H", "C", "C", "C", "C", "H", "C", "H", "H", "H", "C", "H", "H", "C", "H", "C", "H", "C", "H", "H", "H", "C"],
 "positions": [[0.405, -0.023, -0.01], [1.862, 0.439, -3.609], [2.272, -1.144, 2.697], [-1.731, -1.558, 2.433], [-0.068, 0.634, -2.965], [-2.465, -0.386, 2.592], [3.022, 0.184, -1.665], [0.187, 0.236, -4.994], [1.946, 0.22, -1.546], [-1.232, -0.342, -1.475], [1.466, 0.056, -0.187], [2.283, -0.037, 0.874], [-0.342, -1.506, 2.361], [-1.045, 0.65, -1.902], [-2.238, -2.51, 2.366], [1.268, 0.407, -2.703], [2.221, 0.589, 2.909], [0.225, -2.418, 2.23], [-2.363, 1.748, 2.808], [0.333, -0.289, 2.447], [-3.543, -0.424, 2.649], [0.1, 1.829, 2.67], [-0.413, 0.878, 2.609], [-0.807, -0.964, -4.152], [-1.801, 0.833, 2.681], [-1.463, 0.644, -4.511], [1.827, -0.228, 2.298], [-0.719, 1.317, -1.109], [-1.983, 1.03, -2.305], [3.356, 0.03, 0.725], [-0.564, 0.104, -4.218]]}

Bonds of each atom but hydrogen, with their lengths:
C4: C6 1.392, C13 1.392, H15 1.081
N5: C14 1.444, C16 1.380, C31 1.448
C6: C4 1.392, H21 1.080, C25 1.391
C9: H7 1.083, C11 1.451, C16 1.354
C11: H1 1.079, C9 1.451, C12 1.342
C12: C11 1.342, C27 1.507, H30 1.085
C13: C4 1.392, H18 1.082, C20 1.394
C14: N5 1.444, H10 1.096, H28 1.086, H29 1.089
C16: H2 1.084, N5 1.380, C9 1.354
C20: C13 1.394, C23 1.395, C27 1.503
C23: C20 1.395, H22 1.082, C25 1.391
C25: C6 1.391, H19 1.081, C23 1.391
C27: H3 1.094, C12 1.507, H17 1.094, C20 1.503
C31: N5 1.448, H8 1.088, H24 1.097, H26 1.089

Double bonds: C9=C16, C11=C12
Aromatic bonds: C4:C6, C4:C13, C6:C25, C13:C20, C20:C23, C23:C25

SMILES: CN(C)/C=C\C=C\Cc1ccccc1

Atoms in the order of the SMILES: C14, N5, C31, C16, C9, C11, C12, C27, C20, C13, C4, C6, C25, C23


{"atoms": ["H", "F", "H", "H", "C", "C", "F", "C", "C", "F", "H", "O", "O", "H", "C", "C", "H", "H"],
 "positions": [[2.328, -2.29, -0.776], [-3.021, 1.772, 1.538], [-1.597, 1.748, -0.451], [0.637, -1.128, 0.65], [0.091, 0.331, -0.862], [2.063, -1.279, -1.043], [-2.637, 0.058, 2.785], [-1.125, 0.801, -0.222], [-2.597, 0.503, 1.545], [-3.455, -0.196, 0.809], [0.517, 0.951, -1.645], [-1.327, 0.393, 1.104], [-1.22, -0.196, -1.197], [2.749, 0.777, -0.577], [2.483, -0.168, -0.129], [1.037, -0.584, -0.192], [2.045, -1.077, -2.104], [3.032, -0.418, 0.765]]}

Bonds of each atom but hydrogen, with their lengths:
F2: C9 1.338
C5: C8 1.452, H11 1.086, O13 1.452, C16 1.477
C6: H1 1.079, C15 1.499, C16 1.503, H17 1.080
F7: C9 1.318
C8: H3 1.083, C5 1.452, O12 1.402, O13 1.398
C9: F2 1.338, F7 1.318, F10 1.329, O12 1.349
F10: C9 1.329
O12: C8 1.402, C9 1.349
O13: C5 1.452, C8 1.398
C15: C6 1.499, H14 1.079, C16 1.506, H18 1.078
C16: H4 1.079, C5 1.477, C6 1.503, C15 1.506

SMILES: FC(F)(F)O[C@@H]1O[C@@H]1C1CC1

Atoms in the order of the SMILES: F2, C9, F10, F7, O12, C8, O13, C5, C16, C6, C15


{"atoms": ["H", "H", "H", "H", "C", "H", "H", "S", "C", "C", "H", "C", "N", "H", "H"],
 "positions": [[2.404, 1.377, 0.328], [-1.715, 1.292, -0.549], [-2.622, -0.004, -1.502], [-0.411, 0.671, 1.393], [-0.521, -0.403, 1.24], [-1.709, -1.734, -0.043], [0.875, -0.485, -1.318], [1.109, -1.155, 0.976], [1.611, -0.279, -0.545], [-1.956, 0.246, -0.689], [2.546, -0.76, -0.827], [-1.462, -0.691, 0.121], [1.804, 1.146, -0.452], [-0.873, -0.837, 2.175], [0.923, 1.62, -0.308]]}

Bonds of each atom but hydrogen, with their lengths:
C5: H4 1.090, S8 1.814, C12 1.490, H14 1.089
S8: C5 1.814, C9 1.826
C9: H7 1.087, S8 1.826, H11 1.089, N13 1.441
C10: H2 1.082, H3 1.080, C12 1.333
C12: C5 1.490, H6 1.084, C10 1.333
N13: H1 1.011, C9 1.441, H15 1.011

Double bond: C10=C12

SMILES: C=CCSCN

Atoms in the order of the SMILES: C10, C12, C5, S8, C9, N13


{"atoms": ["C", "O", "F", "F", "H", "H", "C", "F", "H", "C", "O"],
 "positions": [[0.978, -0.37, -0.442], [0.826, -0.421, -1.628], [-1.946, -0.542, -0.674], [-1.25, 1.491, -0.86], [2.744, -0.972, -0.512], [-0.215, -0.75, 1.281], [-1.366, 0.463, -0.022], [-2.203, 0.839, 0.957], [0.35, 0.906, 1.143], [-0.044, 0.063, 0.578], [2.126, -0.705, 0.18]]}

Bonds of each atom but hydrogen, with their lengths:
C1: O2 1.197, C10 1.507, O11 1.348
O2: C1 1.197
F3: C7 1.331
F4: C7 1.331
C7: F3 1.331, F4 1.331, F8 1.342, C10 1.506
F8: C7 1.342
C10: C1 1.507, H6 1.088, C7 1.506, H9 1.089
O11: C1 1.348, H5 0.965

Double bond: C1=O2

SMILES: O=C(O)CC(F)(F)F

Atoms in the order of the SMILES: O2, C1, O11, C10, C7, F4, F3, F8


{"atoms": ["H", "H", "C", "H", "O", "H", "H", "O", "C", "N", "H", "H", "C", "H", "H", "H", "C", "H", "C", "H", "C", "H"],
 "positions": [[0.017, 1.617, -1.068], [-2.39, 1.205, -1.576], [-1.603, 0.644, -2.078], [1.653, 0.282, 3.383], [-2.625, 0.234, 1.017], [0.501, -1.199, -2.151], [2.206, -1.273, 2.719], [0.277, -0.721, 2.203], [0.646, -0.104, 0.994], [-1.569, 0.781, 0.821], [0.998, 0.92, 1.177], [-1.415, 1.115, -3.041], [-0.318, 0.593, -1.257], [-1.975, -0.365, -2.263], [1.74, -0.092, -1.553], [0.867, 0.283, -3.031], [1.343, -0.735, 3.124], [0.993, -1.243, 4.017], [-0.575, -0.066, 0.102], [1.454, -0.665, 0.515], [0.767, -0.146, -2.035], [-0.995, -1.067, -0.02]]}

Bonds of each atom but hydrogen, with their lengths:
C3: H2 1.089, H12 1.088, C13 1.526, H14 1.091
O5: N10 1.205
O8: C9 1.407, C17 1.409
C9: O8 1.407, H11 1.098, C19 1.513, H20 1.094
N10: O5 1.205, C19 1.491
C13: H1 1.094, C3 1.526, C19 1.532, C21 1.526
C17: H4 1.094, H7 1.095, O8 1.409, H18 1.085
C19: C9 1.513, N10 1.491, C13 1.532, H22 1.092
C21: H6 1.092, C13 1.526, H15 1.087, H16 1.089

Double bond: O5=N10

SMILES: COC[C@@H](N=O)C(C)C

Atoms in the order of the SMILES: C17, O8, C9, C19, N10, O5, C13, C21, C3